Geometry and vibrations, calculated (gas phase, Å, at the energy minimum)

CN(CC(=O)[C@@H]1NCC[C@]2([Si](C)(C)C)CC[C@@H]12)[P@@](C)CNN, C15H33N4OPSi

Frequencies (harmonic, cm-1): 16, 22, 33, 40, 57, 65, 86, 114, 125, 136, 146, 160, 172, 178, 181, 187, 188, 205, 208, 214, 225, 237, 241, 244, 247, 253, 263, 267, 290, 313, 345, 370, 375, 379, 390, 418, 469, 478, 494, 512, 535, 593, 642, 649, 677, 681, 684, 690, 695, 716, 751, 769, 772, 774, 822, 826, 831, 854, 858, 860, 868, 874, 887, 904, 908, 916, 935, 962, 976, 995, 1011, 1025, 1034, 1054, 1083, 1100, 1124, 1134, 1140, 1157, 1176, 1181, 1187, 1190, 1202, 1224, 1244, 1261, 1270, 1276, 1278, 1282, 1285, 1288, 1292, 1298, 1316, 1317, 1325, 1336, 1344, 1363, 1387, 1402, 1431, 1434, 1440, 1458, 1460, 1462, 1464, 1471, 1472, 1473, 1474, 1480, 1493, 1493, 1498, 1501, 1508, 1514, 1526, 1539, 1665, 1764, 2949, 2987, 3009, 3011, 3021, 3022, 3025, 3026, 3028, 3032, 3047, 3058, 3060, 3069, 3077, 3087, 3091, 3092, 3098, 3103, 3106, 3108, 3115, 3117, 3117, 3120, 3124, 3128, 3132, 3430, 3471, 3512, 3570
Zero-point energy: 13.068 eV
Entropy at 298.15 K (vibrations below 60 cm^-1 counted as 60): 734.2 J/(mol K)
Rotational constants (GHz): 0.451, 0.129, 0.126

55
CN(CC(=O)[C@@H]1NCC[C@]2([Si](C)(C)C)CC[C@@H]12)[P@@](C)CNN
H -2.881 1.590 4.460
C 0.820 1.405 -2.955
C 0.363 -3.667 -2.624
H 0.458 2.530 -1.273
H -1.907 -2.382 -2.267
H -1.817 -0.507 5.816
H -0.517 -3.921 -3.215
H 2.564 -1.971 -1.035
Si 0.912 -1.897 -2.909
P -1.022 0.258 3.671
N -3.091 1.928 1.926
H 1.806 -2.512 -5.116
H 2.149 0.326 1.997
H 1.576 -0.767 -5.048
H -1.344 1.185 -3.063
N 0.547 0.773 3.260
O 0.200 2.396 0.958
N 1.061 1.765 -1.552
H -0.428 0.561 6.052
H -0.349 -2.167 -0.266
H 1.687 0.840 -3.306
C -0.372 -0.066 -0.915
H -2.563 1.300 1.325
C -0.420 -0.623 -2.350
C -1.055 -1.349 -0.417
H -2.566 -0.774 -1.890
H -0.460 0.348 -4.340
C -0.451 0.588 -3.275
H 3.053 -0.758 -2.223
C 1.052 0.388 1.972
C 0.696 1.297 0.809
C -1.678 -1.407 -1.844
N -2.215 2.646 2.804
C 2.600 -1.741 -2.102
H 1.171 -4.329 -2.945
H -1.339 2.841 2.328
H 1.072 2.830 3.422
H -1.364 2.464 4.682
C 1.140 -1.724 -4.760
H 0.191 -1.831 -5.289
C 0.898 0.704 -0.562
H 0.147 -3.897 -1.581
H 0.816 2.338 -3.518
H 0.694 -0.614 1.718
H -0.187 -1.108 5.494
H -1.718 -1.280 0.443
H 3.264 -2.473 -2.567
H 0.931 1.943 4.947
C -0.835 -0.236 5.427
H 1.771 0.051 -0.551
H -1.157 0.704 -0.883
C 1.247 1.868 3.909
H -3.537 2.613 1.334
H 2.321 1.671 3.905
C -1.934 1.847 3.982

CN(CC(=O)N[C@@H]1N[C@@](C)(C#N)CCO1)c1nncs1, C11H16N6O2S

Frequencies (harmonic, cm-1): 22, 34, 44, 60, 63, 91, 114, 123, 154, 164, 206, 208, 223, 243, 255, 270, 288, 314, 360, 367, 399, 404, 429, 453, 506, 548, 556, 565, 578, 599, 609, 644, 665, 686, 699, 706, 760, 779, 796, 828, 883, 904, 925, 932, 949, 998, 1007, 1018, 1052, 1059, 1075, 1096, 1139, 1146, 1146, 1162, 1177, 1205, 1224, 1256, 1258, 1266, 1286, 1306, 1331, 1366, 1370, 1375, 1393, 1412, 1416, 1420, 1452, 1464, 1470, 1476, 1485, 1496, 1502, 1508, 1513, 1516, 1548, 1563, 1770, 2271, 3008, 3019, 3034, 3046, 3059, 3068, 3111, 3116, 3127, 3130, 3130, 3142, 3143, 3247, 3483, 3596
Zero-point energy: 7.802 eV
Entropy at 298.15 K (vibrations below 60 cm^-1 counted as 60): 594.5 J/(mol K)
Rotational constants (GHz): 0.540, 0.215, 0.177

36
CN(CC(=O)N[C@@H]1N[C@@](C)(C#N)CCO1)c1nncs1
C -2.649 0.302 0.275
C -2.374 1.626 0.899
H 0.248 -1.264 -1.695
H 4.305 1.150 0.094
H 5.235 -0.146 0.896
N 1.431 -1.238 1.158
C 2.688 -0.897 -1.199
H -2.597 2.251 -1.737
H -0.757 -0.484 0.504
H -0.495 1.458 -0.996
N -1.431 -0.310 -0.237
C 1.723 -0.909 3.331
N 0.885 -1.271 2.416
H -3.895 -0.477 -1.263
C 1.599 0.174 -1.260
H 5.171 -0.073 -0.860
H -4.463 1.077 -0.616
N -2.143 2.658 1.370
C 2.686 -0.859 1.167
C -3.259 -0.615 1.326
O -1.666 0.530 -2.399
C 4.599 0.101 0.047
H 1.469 -0.860 4.377
C -2.852 1.229 -2.041
C -3.583 0.510 -0.921
C -0.798 0.450 -1.304
N 0.379 -0.265 -1.686
H 3.377 -0.754 -2.029
H -2.550 -0.782 2.136
H 2.257 -1.895 -1.264
N 3.442 -0.783 0.037
S 3.294 -0.485 2.749
O 1.841 1.318 -0.929
H -3.493 -1.570 0.861
H -4.166 -0.176 1.737
H -3.459 1.277 -2.941